Enthalpies of homolysis, computed (isolated molecules, 298.15 K, some bonds left out, machine-learned potential, ±0.5 kcal/mol)

CSC1=CC1c1ccncc1

{"bond": "C-S", "radicals_formed": "C[S] + [C]1=CC1c1ccncc1", "enthalpy_of_homolysis_kcal_per_mol": 85.9}
{"bond": "C-C", "radicals_formed": "CSC1=C[CH]1 + [c]1ccncc1", "enthalpy_of_homolysis_kcal_per_mol": 104.5}
{"bond": "C-H", "radicals_formed": "[CH2]SC1=CC1c1ccncc1 + [H]", "enthalpy_of_homolysis_kcal_per_mol": 95.5}
{"bond": "C-H", "radicals_formed": "CSC1=[C]C1c1ccncc1 + [H]", "enthalpy_of_homolysis_kcal_per_mol": 107.9}
{"bond": "C-H", "radicals_formed": "CSC1=C[C]1c1ccncc1 + [H]", "enthalpy_of_homolysis_kcal_per_mol": 90.5}
{"bond": "C-H", "radicals_formed": "CSC1=CC1c1[c]cncc1 + [H]", "enthalpy_of_homolysis_kcal_per_mol": 113.3}
{"bond": "C-H", "radicals_formed": "CSC1=CC1c1c[c]ncc1 + [H]", "enthalpy_of_homolysis_kcal_per_mol": 107.1}

COCC(NC=O)C(=O)O

{"bond": "C-O", "radicals_formed": "[CH3] + [O]CC(NC=O)C(=O)O", "enthalpy_of_homolysis_kcal_per_mol": 84.2}
{"bond": "C-O", "radicals_formed": "C[O] + [CH2]C(NC=O)C(=O)O", "enthalpy_of_homolysis_kcal_per_mol": 87.8}
{"bond": "C-C", "radicals_formed": "[CH2]OC + O=CN[CH]C(=O)O", "enthalpy_of_homolysis_kcal_per_mol": 71.7}
{"bond": "C-N", "radicals_formed": "COC[CH]C(=O)O + [NH]C=O", "enthalpy_of_homolysis_kcal_per_mol": 92.8}
{"bond": "C-N", "radicals_formed": "COCC([NH])C(=O)O + [CH]=O", "enthalpy_of_homolysis_kcal_per_mol": 97.9}
{"bond": "C-C", "radicals_formed": "COC[CH]NC=O + O=[C]O", "enthalpy_of_homolysis_kcal_per_mol": 85.5}
{"bond": "C-O", "radicals_formed": "COCC([C]=O)NC=O + [OH]", "enthalpy_of_homolysis_kcal_per_mol": 110.0}
{"bond": "C-H", "radicals_formed": "[CH2]OCC(NC=O)C(=O)O + [H]", "enthalpy_of_homolysis_kcal_per_mol": 96.8}
{"bond": "C-H", "radicals_formed": "CO[CH]C(NC=O)C(=O)O + [H]", "enthalpy_of_homolysis_kcal_per_mol": 96.6}
{"bond": "C-H", "radicals_formed": "COC[C](NC=O)C(=O)O + [H]", "enthalpy_of_homolysis_kcal_per_mol": 86.2}
{"bond": "N-H", "radicals_formed": "COCC([N]C=O)C(=O)O + [H]", "enthalpy_of_homolysis_kcal_per_mol": 112.1}
{"bond": "C-H", "radicals_formed": "COCC(N[C]=O)C(=O)O + [H]", "enthalpy_of_homolysis_kcal_per_mol": 95.0}
{"bond": "O-H", "radicals_formed": "COCC(NC=O)C([O])=O + [H]", "enthalpy_of_homolysis_kcal_per_mol": 110.6}

O=C(O)C(=O)C1CC1

{"bond": "C-O", "radicals_formed": "O=[C]C(=O)C1CC1 + [OH]", "enthalpy_of_homolysis_kcal_per_mol": 108.3}
{"bond": "C-C", "radicals_formed": "O=[C]O + O=[C]C1CC1", "enthalpy_of_homolysis_kcal_per_mol": 82.3}
{"bond": "C-C", "radicals_formed": "O=[C]C(=O)O + [CH]1CC1", "enthalpy_of_homolysis_kcal_per_mol": 100.3}
{"bond": "O-H", "radicals_formed": "[O]C(=O)C(=O)C1CC1 + [H]", "enthalpy_of_homolysis_kcal_per_mol": 113.3}
{"bond": "C-H", "radicals_formed": "O=C(O)C(=O)[C]1CC1 + [H]", "enthalpy_of_homolysis_kcal_per_mol": 104.5}
{"bond": "C-H", "radicals_formed": "O=C(O)C(=O)C1[CH]C1 + [H]", "enthalpy_of_homolysis_kcal_per_mol": 109.9}

CC(=O)NCC=CC(=O)CC=O

{"bond": "C-C", "radicals_formed": "[CH3] + O=[C]NCC=CC(=O)CC=O", "enthalpy_of_homolysis_kcal_per_mol": 89.0}
{"bond": "C-N", "radicals_formed": "C[C]=O + [NH]CC=CC(=O)CC=O", "enthalpy_of_homolysis_kcal_per_mol": 96.3}
{"bond": "C-N", "radicals_formed": "CC([NH])=O + [CH2]C=CC(=O)CC=O", "enthalpy_of_homolysis_kcal_per_mol": 77.7}
{"bond": "C-C", "radicals_formed": "[CH2]NC(C)=O + [CH]=CC(=O)CC=O", "enthalpy_of_homolysis_kcal_per_mol": 94.9}
{"bond": "C-C", "radicals_formed": "[CH]=CCNC(C)=O + O=[C]CC=O", "enthalpy_of_homolysis_kcal_per_mol": 97.4}
{"bond": "C-C", "radicals_formed": "CC(=O)NCC=C[C]=O + [CH2]C=O", "enthalpy_of_homolysis_kcal_per_mol": 75.3}
{"bond": "C-C", "radicals_formed": "[CH2]C(=O)C=CCNC(C)=O + [CH]=O", "enthalpy_of_homolysis_kcal_per_mol": 76.2}
{"bond": "C-H", "radicals_formed": "[CH2]C(=O)NCC=CC(=O)CC=O + [H]", "enthalpy_of_homolysis_kcal_per_mol": 98.5}
{"bond": "N-H", "radicals_formed": "CC(=O)[N]CC=CC(=O)CC=O + [H]", "enthalpy_of_homolysis_kcal_per_mol": 107.3}
{"bond": "C-H", "radicals_formed": "CC(=O)N[CH]C=CC(=O)CC=O + [H]", "enthalpy_of_homolysis_kcal_per_mol": 75.6}
{"bond": "C-H", "radicals_formed": "CC(=O)NC[C]=CC(=O)CC=O + [H]", "enthalpy_of_homolysis_kcal_per_mol": 108.1}
{"bond": "C-H", "radicals_formed": "CC(=O)NCC=[C]C(=O)CC=O + [H]", "enthalpy_of_homolysis_kcal_per_mol": 110.1}
{"bond": "C-H", "radicals_formed": "CC(=O)NCC=CC(=O)[CH]C=O + [H]", "enthalpy_of_homolysis_kcal_per_mol": 89.9}
{"bond": "C-H", "radicals_formed": "CC(=O)NCC=CC(=O)C[C]=O + [H]", "enthalpy_of_homolysis_kcal_per_mol": 89.2}

O=C(NC1Oc2cccnc2CC1C(F)F)C1CC1

{"bond": "C-N", "radicals_formed": "O=[C]C1CC1 + [NH]C1Oc2cccnc2CC1C(F)F", "enthalpy_of_homolysis_kcal_per_mol": 95.2}
{"bond": "C-N", "radicals_formed": "[NH]C(=O)C1CC1 + FC(F)C1[CH]Oc2cccnc2C1", "enthalpy_of_homolysis_kcal_per_mol": 94.5}
{"bond": "C-C", "radicals_formed": "O=C(NC1[CH]Cc2ncccc2O1)C1CC1 + F[CH]F", "enthalpy_of_homolysis_kcal_per_mol": 93.4}
{"bond": "C-F", "radicals_formed": "O=C(NC1Oc2cccnc2CC1[CH]F)C1CC1 + [F]", "enthalpy_of_homolysis_kcal_per_mol": 120.5}
{"bond": "C-C", "radicals_formed": "O=[C]NC1Oc2cccnc2CC1C(F)F + [CH]1CC1", "enthalpy_of_homolysis_kcal_per_mol": 100.4}
{"bond": "N-H", "radicals_formed": "O=C([N]C1Oc2cccnc2CC1C(F)F)C1CC1 + [H]", "enthalpy_of_homolysis_kcal_per_mol": 107.8}
{"bond": "C-H", "radicals_formed": "O=C(N[C]1Oc2cccnc2CC1C(F)F)C1CC1 + [H]", "enthalpy_of_homolysis_kcal_per_mol": 94.6}
{"bond": "C-H", "radicals_formed": "O=C(NC1Oc2[c]ccnc2CC1C(F)F)C1CC1 + [H]", "enthalpy_of_homolysis_kcal_per_mol": 114.4}
{"bond": "C-H", "radicals_formed": "O=C(NC1Oc2c[c]cnc2CC1C(F)F)C1CC1 + [H]", "enthalpy_of_homolysis_kcal_per_mol": 113.4}
{"bond": "C-H", "radicals_formed": "O=C(NC1Oc2cc[c]nc2CC1C(F)F)C1CC1 + [H]", "enthalpy_of_homolysis_kcal_per_mol": 108.3}
{"bond": "C-H", "radicals_formed": "O=C(NC1Oc2cccnc2[CH]C1C(F)F)C1CC1 + [H]", "enthalpy_of_homolysis_kcal_per_mol": 87.7}
{"bond": "C-H", "radicals_formed": "O=C(NC1Oc2cccnc2C[C]1C(F)F)C1CC1 + [H]", "enthalpy_of_homolysis_kcal_per_mol": 99.7}
{"bond": "C-H", "radicals_formed": "O=C(NC1Oc2cccnc2CC1[C](F)F)C1CC1 + [H]", "enthalpy_of_homolysis_kcal_per_mol": 101.2}
{"bond": "C-H", "radicals_formed": "O=C(NC1Oc2cccnc2CC1C(F)F)[C]1CC1 + [H]", "enthalpy_of_homolysis_kcal_per_mol": 106.4}
{"bond": "C-H", "radicals_formed": "O=C(NC1Oc2cccnc2CC1C(F)F)C1[CH]C1 + [H]", "enthalpy_of_homolysis_kcal_per_mol": 109.5}

Cc1ccc(C=C=CCCF)cc1

{"bond": "C-C", "radicals_formed": "[CH3] + FCCC=C=Cc1cc[c]cc1", "enthalpy_of_homolysis_kcal_per_mol": 103.5}
{"bond": "C-C", "radicals_formed": "Cc1cc[c]cc1 + [CH]=C=CCCF", "enthalpy_of_homolysis_kcal_per_mol": 95.9}
{"bond": "C-C", "radicals_formed": "[CH]=C=Cc1ccc(C)cc1 + [CH2]CF", "enthalpy_of_homolysis_kcal_per_mol": 73.9}
{"bond": "C-C", "radicals_formed": "[CH2]C=C=Cc1ccc(C)cc1 + [CH2]F", "enthalpy_of_homolysis_kcal_per_mol": 79.3}
{"bond": "C-F", "radicals_formed": "[CH2]CC=C=Cc1ccc(C)cc1 + [F]", "enthalpy_of_homolysis_kcal_per_mol": 112.9}
{"bond": "C-H", "radicals_formed": "[CH2]c1ccc(C=C=CCCF)cc1 + [H]", "enthalpy_of_homolysis_kcal_per_mol": 88.2}
{"bond": "C-H", "radicals_formed": "Cc1[c]cc(C=C=CCCF)cc1 + [H]", "enthalpy_of_homolysis_kcal_per_mol": 112.3}
{"bond": "C-H", "radicals_formed": "Cc1c[c]c(C=C=CCCF)cc1 + [H]", "enthalpy_of_homolysis_kcal_per_mol": 112.8}
{"bond": "C-H", "radicals_formed": "Cc1ccc([C]=C=CCCF)cc1 + [H]", "enthalpy_of_homolysis_kcal_per_mol": 86.1}
{"bond": "C-H", "radicals_formed": "Cc1ccc(C=C=[C]CCF)cc1 + [H]", "enthalpy_of_homolysis_kcal_per_mol": 81.7}
{"bond": "C-H", "radicals_formed": "Cc1ccc(C=C=C[CH]CF)cc1 + [H]", "enthalpy_of_homolysis_kcal_per_mol": 88.0}
{"bond": "C-H", "radicals_formed": "Cc1ccc(C=C=CC[CH]F)cc1 + [H]", "enthalpy_of_homolysis_kcal_per_mol": 99.7}

COCNS(=O)(=O)c1cccc(C(F)(F)F)c1

{"bond": "C-O", "radicals_formed": "[CH3] + [O]CNS(=O)(=O)c1cccc(C(F)(F)F)c1", "enthalpy_of_homolysis_kcal_per_mol": 84.5}
{"bond": "C-O", "radicals_formed": "C[O] + [CH2]NS(=O)(=O)c1cccc(C(F)(F)F)c1", "enthalpy_of_homolysis_kcal_per_mol": 84.7}
{"bond": "C-N", "radicals_formed": "[CH2]OC + [NH]S(=O)(=O)c1cccc(C(F)(F)F)c1", "enthalpy_of_homolysis_kcal_per_mol": 90.3}
{"bond": "N-S", "radicals_formed": "COC[NH] + O=[S](=O)c1cccc(C(F)(F)F)c1", "enthalpy_of_homolysis_kcal_per_mol": 75.6}
{"bond": "C-S", "radicals_formed": "COCN[S](=O)=O + FC(F)(F)c1c[c]ccc1", "enthalpy_of_homolysis_kcal_per_mol": 84.6}
{"bond": "C-C", "radicals_formed": "COCNS(=O)(=O)c1c[c]ccc1 + F[C](F)F", "enthalpy_of_homolysis_kcal_per_mol": 110.2}
{"bond": "C-F", "radicals_formed": "COCNS(=O)(=O)c1cccc([C](F)F)c1 + [F]", "enthalpy_of_homolysis_kcal_per_mol": 119.2}
{"bond": "C-H", "radicals_formed": "[CH2]OCNS(=O)(=O)c1cccc(C(F)(F)F)c1 + [H]", "enthalpy_of_homolysis_kcal_per_mol": 97.1}
{"bond": "C-H", "radicals_formed": "CO[CH]NS(=O)(=O)c1cccc(C(F)(F)F)c1 + [H]", "enthalpy_of_homolysis_kcal_per_mol": 95.0}
{"bond": "N-H", "radicals_formed": "COC[N]S(=O)(=O)c1cccc(C(F)(F)F)c1 + [H]", "enthalpy_of_homolysis_kcal_per_mol": 103.4}
{"bond": "C-H", "radicals_formed": "COCNS(=O)(=O)c1[c]ccc(C(F)(F)F)c1 + [H]", "enthalpy_of_homolysis_kcal_per_mol": 114.9}
{"bond": "C-H", "radicals_formed": "COCNS(=O)(=O)c1c[c]cc(C(F)(F)F)c1 + [H]", "enthalpy_of_homolysis_kcal_per_mol": 113.8}
{"bond": "C-H", "radicals_formed": "COCNS(=O)(=O)c1cc[c]c(C(F)(F)F)c1 + [H]", "enthalpy_of_homolysis_kcal_per_mol": 114.5}
{"bond": "C-H", "radicals_formed": "COCNS(=O)(=O)c1[c]c(C(F)(F)F)ccc1 + [H]", "enthalpy_of_homolysis_kcal_per_mol": 115.6}